Bond lengths and angles, computed (gas phase, atoms numbered as in the SMILES, hydrogens last)

Cl[C@@H]1COCC[C@@H]1CO[C@H]1CC[C@H]2COCC[C@@H]2CCN1:

bond: length (Å)
Cl1-C2: 1.800
C2-C3: 1.520
C3-O4: 1.406
O4-C5: 1.418
C5-C6: 1.518
C6-C7: 1.525
C7-C8: 1.520
C8-O9: 1.420
O9-C10: 1.417
C10-C11: 1.517
C11-C12: 1.523
C12-C13: 1.540
C13-C14: 1.532
C14-O15: 1.409
O15-C16: 1.412
C16-C17: 1.511
C17-C18: 1.535
C18-C19: 1.537
C19-C20: 1.525
C20-N21: 1.453
C7-C2: 1.524
N21-C10: 1.448
C18-C13: 1.548

angle: value (degrees)
Cl1-C2-C3: 109.3
Cl1-C2-C7: 111.2
C3-C2-C7: 110.4
C2-C3-O4: 112.6
C3-O4-C5: 111.5
O4-C5-C6: 111.5
C5-C6-C7: 110.2
C6-C7-C8: 113.3
C6-C7-C2: 110.2
C8-C7-C2: 112.7
C7-C8-O9: 110.1
C8-O9-C10: 114.4
O9-C10-C11: 106.5
O9-C10-N21: 112.5

Cl[C@@H]1COCN(COCc2ccccc2)[C@@H]1Cc1cccnc1:

bond: length (Å)
Cl1-C2: 1.796
C2-C3: 1.522
C3-O4: 1.409
O4-C5: 1.422
C5-N6: 1.431
N6-C7: 1.446
C7-O8: 1.415
O8-C9: 1.419
C9-C10: 1.507
C10:C11: 1.392
C11:C12: 1.393
C12:C13: 1.389
C13:C14: 1.393
C14:C15: 1.388
N6-C16: 1.460
C16-C17: 1.527
C17-C18: 1.503
C18:C19: 1.391
C19:C20: 1.389
C20:C21: 1.389
C21:N22: 1.336
N22:C23: 1.333
C16-C2: 1.534
C23:C18: 1.396
C15:C10: 1.396

angle: value (degrees)
Cl1-C2-C3: 109.4
Cl1-C2-C16: 112.5
C3-C2-C16: 109.7
C2-C3-O4: 112.2
C3-O4-C5: 109.8
O4-C5-N6: 113.7
C5-N6-C7: 116.3
C5-N6-C16: 110.9
C7-N6-C16: 118.7
N6-C7-O8: 112.3
C7-O8-C9: 113.6
O8-C9-C10: 113.0
C9-C10-C11: 120.8
C9-C10-C15: 120.2

Cl[C@@H]1CS[C@@H]2CNCC[C@H]2C1:

bond: length (Å)
Cl1-C2: 1.796
C2-C3: 1.520
C3-S4: 1.802
S4-C5: 1.812
C5-C6: 1.522
C6-N7: 1.457
N7-C8: 1.458
C8-C9: 1.519
C9-C10: 1.528
C10-C11: 1.523
C11-C2: 1.520
C10-C5: 1.528

angle: value (degrees)
Cl1-C2-C3: 110.5
Cl1-C2-C11: 110.3
C3-C2-C11: 112.9
C2-C3-S4: 114.3
C3-S4-C5: 97.8
S4-C5-C6: 108.1
S4-C5-C10: 111.6
C6-C5-C10: 110.7
C5-C6-N7: 108.9
C6-N7-C8: 111.2
N7-C8-C9: 108.9
C8-C9-C10: 110.9
C9-C10-C11: 110.7
C9-C10-C5: 109.6

Cl[C@@H]1Cc2c(ccnc2Oc2nnn[nH]2)S1:

bond: length (Å)
Cl1-C2: 1.792
C2-C3: 1.529
C3-C4: 1.496
C4:C5: 1.385
C5:C6: 1.395
C6:C7: 1.381
C7:N8: 1.345
N8:C9: 1.318
C9-O10: 1.368
O10-C11: 1.342
C11:N12: 1.307
N12:N13: 1.360
N13:N14: 1.288
N14:N15: 1.348
C5-S16: 1.747
S16-C2: 1.814
C9:C4: 1.389
N15:C11: 1.337

angle: value (degrees)
Cl1-C2-C3: 110.5
Cl1-C2-S16: 110.9
C3-C2-S16: 107.0
C2-C3-C4: 105.8
C3-C4-C5: 114.5
C3-C4-C9: 128.5
C5-C4-C9: 116.9
C4-C5-C6: 120.4
C4-C5-S16: 112.7
C6-C5-S16: 126.9
C5-C6-C7: 116.9
C6-C7-N8: 124.0
C7-N8-C9: 117.2
N8-C9-O10: 120.8

Cl[C@@H]1Cc2ccncc2C1:

bond: length (Å)
Cl1-C2: 1.796
C2-C3: 1.534
C3-C4: 1.504
C4:C5: 1.384
C5:C6: 1.393
C6:N7: 1.336
N7:C8: 1.338
C8:C9: 1.385
C9-C10: 1.505
C10-C2: 1.534
C9:C4: 1.391

angle: value (degrees)
Cl1-C2-C3: 109.3
Cl1-C2-C10: 109.4
C3-C2-C10: 105.2
C2-C3-C4: 102.8
C3-C4-C5: 130.6
C3-C4-C9: 110.2
C5-C4-C9: 119.2
C4-C5-C6: 117.3
C5-C6-N7: 124.3
C6-N7-C8: 117.6
N7-C8-C9: 122.5
C8-C9-C10: 130.4
C8-C9-C4: 119.1
C10-C9-C4: 110.4